Electron affinities of radicals, calculated (gas phase, 298.15 K, machine-learned potential, ±2 kJ/mol):

radical,anion,electron affinity (kJ/mol)
[CH2]C(=O)Nc1cccc2ccc(S)cc12,[CH2-]C(=O)Nc1cccc2ccc(S)cc12,202.2
CC(=O)[N]c1cccc2ccc(S)cc12,CC(=O)[N-]c1cccc2ccc(S)cc12,266.2
CC(=O)Nc1cccc2ccc([S])cc12,CC(=O)Nc1cccc2ccc([S-])cc12,262.0
COc1ccc([N]C(C)=O)o1,COc1ccc([N-]C(C)=O)o1,206.7
[CH2]C(=O)Nc1ccc(OC)o1,[CH2-]C(=O)Nc1ccc(OC)o1,176.2
[CH2]C(=O)Nc1cnccc1Cc1ccccc1,[CH2-]C(=O)Nc1cnccc1Cc1ccccc1,195.9
CC(=O)[N]c1cnccc1Cc1ccccc1,CC(=O)[N-]c1cnccc1Cc1ccccc1,286.1
C=C(C)N[C](C(C)=O)C(=O)O,C=C(C)N[C-](C(C)=O)C(=O)O,255.1
CC(C[O])(OC(F)(F)F)n1nnnc1C#CC1CCCC1,CC(C[O-])(OC(F)(F)F)n1nnnc1C#CC1CCCC1,300.1
COC(=O)[CH]S(=O)(=O)NCC(C)=O,COC(=O)[CH-]S(=O)(=O)NCC(C)=O,302.2
COC(=O)CS(=O)(=O)[N]CC(C)=O,COC(=O)CS(=O)(=O)[N-]CC(C)=O,349.0
COC(=O)CS(=O)(=O)N[CH]C(C)=O,COC(=O)CS(=O)(=O)N[CH-]C(C)=O,229.5
[CH2]C(=O)CNS(=O)(=O)CC(=O)OC,[CH2-]C(=O)CNS(=O)(=O)CC(=O)OC,266.0
COC(=O)[C](N)C(=O)OCCN,COC(=O)[C-](N)C(=O)OCCN,171.5
COC(=O)C([NH])C(=O)OCCN,COC(=O)C([NH-])C(=O)OCCN,180.6
COC(=O)C(N)C(=O)OCC[NH],COC(=O)C(N)C(=O)OCC[NH-],115.9
COC(=O)c1cccc(C(=O)O[CH]S(C)(=O)=O)c1,COC(=O)c1cccc(C(=O)O[CH-]S(C)(=O)=O)c1,230.2
[CH2]S(=O)(=O)COC(=O)c1cccc(C(=O)OC)c1,[CH2-]S(=O)(=O)COC(=O)c1cccc(C(=O)OC)c1,253.8
O=C([CH]F)CC(F)(F)F,O=C([CH-]F)CC(F)(F)F,213.8
O=C([CH]C(F)(F)F)CF,O=C([CH-]C(F)(F)F)CF,292.3